**Computed heats of reaction (isolated molecules, 298.15 K, ±3 kJ/mol)**

reaction	type	ΔH (kJ/mol)	ΔG (kJ/mol)
O=CC1CCC(Cl)C1 + [H][H] -> OCC1CCC(Cl)C1	hydrogenation of the C=O bond	-71	-34
O=CC1CCC(Cl)C1 + ClCl -> O=CC1CCC(Cl)(Cl)C1 + Cl	chlorination of a saturated carbon	-117	-114
O=CC1CCC(Cl)C1 + C#N -> N#CC(O)C1CCC(Cl)C1	addition of hydrogen cyanide to the carbonyl group	-56	-9
O=CC1CCC(Cl)C1 + O -> OC(O)C1CCC(Cl)C1	hydration of the carbonyl group	-30	18
O=CC1CCC(Cl)C1 + OO -> O=C(O)C1CCC(Cl)C1 + O	oxidation of the C(=O)-H group with hydrogen peroxide	-369	-363
O=CC1CCC(Cl)C1 + O -> O=CC1CCC(O)C1 + Cl	exchange of chlorine for hydroxyl	20	26
O=CC1CCC(Cl)C1 -> O=CC1C=CCC1 + Cl	loss of hydrogen chloride	65	18
O=CC1CCC(Cl)C1 + CO -> COC(O)C1CCC(Cl)C1	addition of methanol to the carbonyl group	-52	4
CC(C)C(C)CCN + C -> CC + CCC(C)CCN	exchange of groups with methane	13	8
CC(C)C(C)CCN + ClCl -> CC(CCl)C(C)CCN + Cl	chlorination of a saturated carbon	-121	-120
CC(C)C(C)CCN + ClCl -> CC(C)C(C)CC(N)Cl + Cl	chlorination of a saturated carbon	-154	-151
CC(C)C(C)CCN + C -> CCC(C)C(C)C + CN	exchange of groups with methane	19	10
O=C(O)CCO + ClCl -> O=C(O)CC(O)Cl + Cl	chlorination of a saturated carbon	-138	-135
O=C(O)CCO -> CCO + O=C=O	loss of carbon dioxide	-20	-66
O=C(O)CCO + CO -> COC(=O)CCO + O	esterification with methanol	-21	-16
O=C(O)CCO -> C=CC(=O)O + O	loss of water	45	-2
O=C(O)CCO + ClCl -> O=C(O)C(Cl)CO + Cl	chlorination of a saturated carbon	-105	-103
O=C(O)CCO + C -> CCCO + O=CO	exchange of groups with methane	50	40
O=C(O)CCO + CN -> CNC(=O)CCO + O	condensation of the acid with methylamine	-29	-27
O=C(O)CCO -> O=CCC(=O)O + [H][H]	loss of hydrogen from the alcohol	90	50
CN(CC(F)(F)F)C(=O)CF + C -> CC(=O)N(C)CC(F)(F)F + CF	exchange of groups with methane	3	-3
CN(CC(F)(F)F)C(=O)CF + O -> CNCC(F)(F)F + O=C(O)CF	hydrolysis of the C(=O)-N bond	22	14
CN(CC(F)(F)F)C(=O)CF + C -> CCN(C)C(=O)CF + FC(F)F	exchange of groups with methane	26	18
CN(CC(F)(F)F)C(=O)CF + ClCl -> CN(C(=O)CF)C(Cl)C(F)(F)F + Cl	chlorination of a saturated carbon	-107	-102
CN(CC(F)(F)F)C(=O)CF + ClCl -> CN(CC(F)(F)F)C(=O)C(F)Cl + Cl	chlorination of a saturated carbon	-119	-115
Fc1ccc(S)cc1 + ClCl -> Fc1ccc(S)cc1Cl + Cl	chlorination of the aromatic ring	-111	-109
Fc1ccc(S)cc1 + ClCl -> Fc1ccc(S)c(Cl)c1 + Cl	chlorination of the aromatic ring	-120	-117
Fc1ccc(S)cc1 + O[N+](=O)[O-] -> O=[N+]([O-])c1cc(S)ccc1F + O	nitration of the aromatic ring with nitric acid	-95	-89
Fc1ccc(S)cc1 + O[N+](=O)[O-] -> O=[N+]([O-])c1cc(F)ccc1S + O	nitration of the aromatic ring with nitric acid	-109	-100
NCCCCCCS + C -> CCCCCS + CCN	exchange of groups with methane	10	1
NCCCCCCS + C -> CCCCCCS + CN	exchange of groups with methane	18	9
NCCCCCCS + ClCl -> NCCC(Cl)CCCS + Cl	chlorination of a saturated carbon	-137	-132
NCCCCCCS + ClCl -> NCC(Cl)CCCCS + Cl	chlorination of a saturated carbon	-138	-134